Calculated enthalpies of homolysis (gas phase, 298.15 K, some bonds left out, from a machine-learned potential, ±0.5 kcal/mol):

O=C(B(O)O)C1CC1

bond: radicals formed | enthalpy of homolysis (kcal/mol)
B-O: O=C([B]O)C1CC1 + hydroxyl radical, [OH] | 152.2
C-H: O=C(B(O)O)C1[CH]C1 + hydrogen atom, [H] | 109.5
C-H: O=C(B(O)O)[C]1CC1 + hydrogen atom, [H] | 103.6
C-B: O=[C]C1CC1 + O[B]O | 93.1
C-C: O=[C]B(O)O + [CH]1CC1 | 92.0

CCC1CC(C=O)CO1

C-H: [CH2]CC1CC(C=O)CO1 + hydrogen atom, [H] | 101.7
C-H: C[CH]C1CC(C=O)CO1 + hydrogen atom, [H] | 100.3
C-H: CCC1[CH]C(C=O)CO1 + hydrogen atom, [H] | 98.7
C-H: CC[C]1CC(C=O)CO1 + hydrogen atom, [H] | 93.7
C-H: CCC1CC(C=O)[CH]O1 + hydrogen atom, [H] | 92.9
C-C: methyl radical, [CH3] + [CH2]C1CC(C=O)CO1 | 91.2
C-H: CCC1CC([C]=O)CO1 + hydrogen atom, [H] | 89.7
C-H: CCC1C[C](C=O)CO1 + hydrogen atom, [H] | 87.9
C-C: ethyl radical, [CH2]C + O=CC1C[CH]OC1 | 86.2
C-C: CCC1C[CH]CO1 + formyl radical, [CH]=O | 81.4

N#CCC(=O)OCCO

C-C: [C]#N + [CH2]C(=O)OCCO | 113.2
O-H: N#CCC(=O)OCC[O] + hydrogen atom, [H] | 107.4
C-O: N#CC[C]=O + [O]CCO | 101.1
C-H: N#CCC(=O)O[CH]CO + hydrogen atom, [H] | 100.8
C-O: [CH2]COC(=O)CC#N + hydroxyl radical, [OH] | 95.9
C-O: N#CCC([O])=O + [CH2]CO | 93.1
C-H: N#CCC(=O)OC[CH]O + hydrogen atom, [H] | 92.1
C-H: N#C[CH]C(=O)OCCO + hydrogen atom, [H] | 91.0
C-C: [CH2]OC(=O)CC#N + [CH2]O | 88.5
C-C: [CH2]C#N + O=[C]OCCO | 83.3

CSC(O)C(=O)OCN

O-H: CSC([O])C(=O)OCN + hydrogen atom, [H] | 106.9
N-H: CSC(O)C(=O)OC[NH] + hydrogen atom, [H] | 105.4
C-O: CSC(O)[C]=O + NC[O] | 101.7
C-H: CSC(O)C(=O)O[CH]N + hydrogen atom, [H] | 97.9
C-H: [CH2]SC(O)C(=O)OCN + hydrogen atom, [H] | 95.0
C-N: [CH2]OC(=O)C(O)SC + amino radical, [NH2] | 92.2
C-C: CS[CH]O + NCO[C]=O | 85.5
C-O: CSC(O)C([O])=O + [CH2]N | 85.4
C-O: CS[CH]C(=O)OCN + hydroxyl radical, [OH] | 83.1
C-H: CS[C](O)C(=O)OCN + hydrogen atom, [H] | 80.5
C-S: methyl radical, [CH3] + NCOC(=O)C(O)[S] | 75.2
C-S: C[S] + NCOC(=O)[CH]O | 59.1

C=CC(C)COC

C-H: [CH]=CC(C)COC + hydrogen atom, [H] | 110.8
C-H: C=[C]C(C)COC + hydrogen atom, [H] | 107.7
C-H: [CH2]C(C=C)COC + hydrogen atom, [H] | 102.0
C-C: vinyl radical, [CH]=C + C[CH]COC | 99.8
C-H: [CH2]OCC(C)C=C + hydrogen atom, [H] | 96.3
C-H: C=CC(C)[CH]OC + hydrogen atom, [H] | 95.4
C-O: [CH2]C(C)C=C + methoxy radical, C[O] | 86.3
C-H: C=C[C](C)COC + hydrogen atom, [H] | 84.5
C-O: C=CC(C)C[O] + methyl radical, [CH3] | 83.5
C-C: C=C[CH]COC + methyl radical, [CH3] | 75.9
C-C: C=C[CH]C + [CH2]OC | 70.9

(2-hydroxyethyl)cyclohexane, OCCC1CCCCC1

O-H: [O]CCC1CCCCC1 + hydrogen atom, [H] | 104.8
C-H: OC[CH]C1CCCCC1 + hydrogen atom, [H] | 99.4
C-H: OCCC1CC[CH]CC1 + hydrogen atom, [H] | 99.2
C-H: OCCC1[CH]CCCC1 + hydrogen atom, [H] | 99.0
C-H: OCCC1C[CH]CCC1 + hydrogen atom, [H] | 98.9
C-H: OCC[C]1CCCCC1 + hydrogen atom, [H] | 96.5
C-H: O[CH]CC1CCCCC1 + hydrogen atom, [H] | 94.5
C-O: hydroxyl radical, [OH] + [CH2]CC1CCCCC1 | 94.0
C-C: [CH2]CO + [CH]1CCCCC1 | 88.5
C-C: [CH2]O + [CH2]C1CCCCC1 | 86.0

NC=CC1CC1

C-C: [CH]=CN + [CH]1CC1 | 111.5
C-H: NC=CC1[CH]C1 + hydrogen atom, [H] | 109.2
C-H: NC=[C]C1CC1 + hydrogen atom, [H] | 109.1
C-H: N[C]=CC1CC1 + hydrogen atom, [H] | 107.6
C-N: amino radical, [NH2] + [CH]=CC1CC1 | 101.7
C-H: NC=C[C]1CC1 + hydrogen atom, [H] | 92.5
N-H: [NH]C=CC1CC1 + hydrogen atom, [H] | 86.5

OB(O)c1nn[nH]n1

B-O: hydroxyl radical, [OH] + O[B]c1nn[nH]n1 | 146.2
C-B: O[B]O + [c]1nn[nH]n1 | 123.7
O-H: [O]B(O)c1nn[nH]n1 + hydrogen atom, [H] | 112.4
N-H: OB(O)C1=N[N]N=N1 + hydrogen atom, [H] | 112.3